Calculated positions (Å), relaxed molecules. Atoms in the order of the SMILES, hydrogens last

**CCC(=O)/N=C\c1cccs1**

N5=C6 Z: C3 and C7 on the same side

| atom | x (Å) | y (Å) | z (Å) |
| --- | --- | --- | --- |
| C1 | -2.56 | -1.87 | 0.65 |
| C2 | -1.76 | -1.40 | -0.55 |
| C3 | -1.68 | 0.11 | -0.63 |
| O4 | -2.29 | 0.86 | 0.09 |
| N5 | -0.90 | 0.57 | -1.71 |
| C6 | 0.30 | 0.97 | -1.59 |
| C7 | 1.15 | 1.02 | -0.41 |
| C8 | 2.50 | 1.27 | -0.47 |
| C9 | 3.13 | 1.23 | 0.80 |
| C10 | 2.24 | 0.94 | 1.80 |
| S11 | 0.65 | 0.75 | 1.22 |
| H12 | -3.57 | -1.45 | 0.62 |
| H13 | -2.64 | -2.96 | 0.66 |
| H14 | -2.10 | -1.55 | 1.58 |
| H15 | -0.74 | -1.78 | -0.53 |
| H16 | -2.19 | -1.75 | -1.49 |
| H17 | 0.80 | 1.30 | -2.49 |
| H18 | 3.01 | 1.47 | -1.40 |
| H19 | 4.18 | 1.40 | 0.96 |
| H20 | 2.44 | 0.86 | 2.86 |

**C[C@H]1C=C1C#N**

| atom | x (Å) | y (Å) | z (Å) |
| --- | --- | --- | --- |
| C1 | -0.85 | 1.21 | -0.40 |
| C2 | 0.18 | 0.49 | 0.44 |
| C3 | -0.15 | -0.79 | 1.15 |
| C4 | 0.61 | -0.91 | 0.10 |
| C5 | 1.33 | -1.73 | -0.78 |
| N6 | 1.94 | -2.37 | -1.53 |
| H7 | -0.37 | 1.77 | -1.21 |
| H8 | -1.41 | 1.93 | 0.21 |
| H9 | -1.55 | 0.51 | -0.83 |
| H10 | 0.93 | 1.14 | 0.90 |
| H11 | -0.67 | -1.26 | 1.96 |

**N[C@H]1CC[C@H](CC(=O)O)C1**

C5 [C@H]: H18, C6, C10 anticlockwise seen from C4

| atom | x (Å) | y (Å) | z (Å) |
| --- | --- | --- | --- |
| N1 | 0.22 | -0.22 | -2.62 |
| C2 | 1.14 | -0.42 | -1.49 |
| C3 | 1.62 | 0.95 | -1.01 |
| C4 | 0.45 | 1.52 | -0.20 |
| C5 | -0.44 | 0.31 | 0.19 |
| C6 | -0.77 | 0.28 | 1.67 |
| C7 | -1.72 | -0.82 | 2.05 |
| O8 | -2.29 | -1.57 | 1.30 |
| O9 | -1.90 | -0.88 | 3.39 |
| C10 | 0.35 | -0.92 | -0.29 |
| H11 | 0.72 | 0.14 | -3.42 |
| H12 | -0.19 | -1.10 | -2.89 |
| H13 | 1.97 | -1.08 | -1.74 |
| H14 | 2.50 | 0.80 | -0.37 |
| H15 | 1.92 | 1.60 | -1.84 |
| H16 | 0.81 | 2.04 | 0.69 |
| H17 | -0.12 | 2.23 | -0.79 |
| H18 | -1.37 | 0.36 | -0.38 |
| H19 | 0.13 | 0.17 | 2.27 |
| H20 | -1.24 | 1.22 | 1.98 |
| H21 | -2.53 | -1.59 | 3.55 |
| H22 | -0.30 | -1.77 | -0.53 |
| H23 | 1.05 | -1.24 | 0.48 |